A distorted molecule, calculated positions (Å), displacements from the relaxed shape (Å), forces (kcal/mol/Å, ±0.2) and work on the way back, half of force times distance (kcal/mol). Atoms in the order of the SMILES, hydrogens last

## C=C[C@@H](OC/C=C/CC#N)C1CCC1

atom,x (Å),y (Å),z (Å),dx (Å),dy (Å),dz (Å),Fx (kcal/mol/Å),Fy (kcal/mol/Å),Fz (kcal/mol/Å),work (kcal/mol)
C1,-0.471,0.894,2.704,0.000,-0.007,-0.010,2.3,36.8,25.8,0.3
C2,0.210,1.459,1.713,-0.008,-0.005,-0.009,14.7,3.5,-8.2,0.0
C3,0.546,0.799,0.410,0.026,0.015,-0.011,-26.3,-31.8,-3.5,0.6
O4,0.073,1.587,-0.698,0.011,0.026,-0.017,8.4,-9.0,8.9,0.1
C5,-1.331,1.583,-0.818,0.019,-0.021,-0.015,-14.1,39.7,15.3,0.7
C6,-1.886,0.286,-1.256,0.028,-0.004,-0.006,-3.0,5.7,11.7,0.1
C7,-2.800,-0.357,-0.538,0.028,0.025,0.017,0.8,-31.1,-38.2,0.7
C8,-3.438,-1.655,-0.959,0.006,0.040,0.000,-4.3,-24.8,-0.1,0.5
C9,-2.944,-2.236,-2.219,-0.009,-0.032,0.012,12.4,7.2,-27.0,0.3
N10,-2.505,-2.578,-3.246,0.016,0.014,-0.009,-13.0,5.4,29.4,0.2
C11,2.024,0.572,0.200,0.022,-0.020,-0.020,-13.2,36.9,19.1,0.7
C12,2.459,-0.301,-0.947,-0.010,-0.019,0.016,24.5,15.5,-21.1,0.4
C13,3.606,-0.830,-0.064,0.034,0.022,-0.021,-50.9,-46.2,26.6,1.7
C14,2.742,-0.362,1.178,-0.002,0.012,0.007,0.8,-13.0,-17.9,0.1
H15,-0.662,1.451,3.658,-0.021,0.038,0.009,5.3,-16.3,-23.9,0.5
H16,-0.849,-0.087,2.611,0.023,0.012,0.000,-9.9,-20.8,-1.1,0.2
H17,0.651,2.443,1.794,0.037,-0.027,-0.036,-4.1,5.9,6.1,0.3
H18,0.009,-0.214,0.417,-0.021,-0.015,0.007,15.7,23.8,-4.9,0.4
H19,-1.819,1.931,0.142,-0.005,0.019,0.003,10.7,-11.9,-17.4,0.2
H20,-1.561,2.388,-1.545,-0.012,0.018,0.006,3.7,-12.5,4.1,0.1
H21,-1.509,-0.099,-2.183,0.024,0.009,0.001,0.8,-7.2,-7.4,0.0
H22,-3.200,-0.024,0.367,-0.012,-0.044,-0.020,-5.2,20.3,29.6,0.7
H23,-3.289,-2.447,-0.209,-0.030,0.002,-0.018,2.3,8.0,1.7,0.0
H24,-4.529,-1.575,-1.021,-0.002,0.021,0.018,3.8,4.7,-2.9,0.0
H25,2.501,1.584,0.182,0.008,0.018,-0.014,-3.0,-17.8,-2.5,0.2
H26,2.763,0.226,-1.856,-0.005,0.006,0.023,-4.9,-5.4,0.8,0.0
H27,1.711,-1.036,-1.174,-0.007,0.002,0.026,-6.1,-11.4,-2.8,0.0
H28,4.484,-0.275,-0.127,-0.011,0.007,0.010,33.3,22.4,-5.7,0.1
H29,3.822,-1.913,-0.092,0.020,-0.001,0.024,0.9,12.7,-3.6,0.0
H30,3.266,0.065,1.998,-0.003,0.015,-0.024,8.8,9.6,16.0,0.1
H31,2.044,-1.122,1.566,-0.026,0.035,0.042,8.5,1.3,-7.1,0.2

Sum of the work: 9.5 kcal/mol. Energy above the relaxed shape: 9.5 kcal/mol